Proton affinities, calculated (isolated molecules, 298.15 K, ±0.02 eV):

NC(CO)Cc1ccc(F)cc1:

| ion formed | atom | proton affinity (eV) |
| --- | --- | --- |
| [NH3+]C(CO)Cc1ccc(F)cc1 | N | 9.757 |

CSc1ccc(Cl)o1:

| ion formed | atom | proton affinity (eV) |
| --- | --- | --- |
| C[SH+]c1ccc(Cl)o1 | S | 8.392 |

COC(=O)C(O)C(=O)OCCc1ccccc1:

| ion formed | atom | proton affinity (eV) |
| --- | --- | --- |
| COC(=O)C(O)C(=[OH+])OCCc1ccccc1 | O | 9.012 |
| COC(=[OH+])C(O)C(=O)OCCc1ccccc1 | O | 8.934 |
| COC(=O)C([OH2+])C(=O)OCCc1ccccc1 | O | 8.735 |
| COC(=O)C(O)C(=O)[OH+]CCc1ccccc1 | O | 8.268 |

C=CCCOC(F)(F)F:

| ion formed | atom | proton affinity (eV) |
| --- | --- | --- |
| C=CCC[OH+]C(F)(F)F | O | 7.560 |

CSCCC(C)N[N+](=O)[O-]:

| ion formed | atom | proton affinity (eV) |
| --- | --- | --- |
| CSCCC(C)[NH2+][N+](=O)[O-] | N | 8.764 |
| C[SH+]CCC(C)N[N+](=O)[O-] | S | 8.690 |

COC1CCCCC1CO:

| ion formed | atom | proton affinity (eV) |
| --- | --- | --- |
| C[OH+]C1CCCCC1CO | O | 9.314 |